**Conformers (calculated, gas phase, atoms numbered as in the SMILES, hydrogens last, machine-learned potential, ±0.4 kJ/mol)**

CC(C)(C)[C@H]1[C@H](C(=O)O)CC[C@]1(N)F:

conformer: shape | energy above the lowest (kJ/mol)
1: C1-C2-C5-C6 -54°; C5-C6-C7-O8 -34°; C6-C7-O9-H26 176°; C11-C12-N13-H31 -59° | 0.0
2: C1-C2-C5-C6 171°; C5-C6-C7-O8 -9°; C6-C7-O9-H26 178°; C11-C12-N13-H31 -53° | 1.5
3: C1-C2-C5-C6 68°; C5-C6-C7-O8 129°; C6-C7-O9-H26 -177°; C11-C12-N13-H31 -58° | 3.3
4: C1-C2-C5-C6 174°; C5-C6-C7-O8 -128°; C6-C7-O9-H26 179°; C11-C12-N13-H31 -174° | 6.5

CC(C)(C)[C@H]1[C@H](C(=O)O)CC[C@@]1(N)F:

1: C1-C2-C5-C6 55°; C5-C6-C7-O8 -22°; C6-C7-O9-H26 177°; C11-C12-N13-H31 -172° | 0.0
2: C1-C2-C5-C6 64°; C5-C6-C7-O8 -25°; C6-C7-O9-H26 177°; C11-C12-N13-H31 179° | 0.5
3: C1-C2-C5-C6 57°; C5-C6-C7-O8 121°; C6-C7-O9-H26 2°; C11-C12-N13-H31 57°; hydrogen bond O9-H···N13 1.94 Å | 5.8
4: C1-C2-C5-C6 -64°; C5-C6-C7-O8 -31°; C6-C7-O9-H26 176°; C11-C12-N13-H31 -102° | 13.3
5: C1-C2-C5-C6 -66°; C5-C6-C7-O8 -41°; C6-C7-O9-H26 177°; C11-C12-N13-H31 34° | 14.5